Geometry, calculated (gas phase, Å, at the energy minimum)

22
C7H12O3
C -0.251 -0.327 0.240
C -1.668 1.921 2.448
H -1.679 -0.619 1.789
H 0.478 1.527 2.146
H -0.860 0.280 -0.418
H -2.643 1.554 2.151
H 2.215 -0.656 -1.776
O 0.323 -0.187 -2.443
C 1.178 -1.008 -1.687
H 1.723 0.297 -3.889
H -1.549 2.996 2.468
C -0.629 -0.317 1.686
H 1.379 -1.621 0.412
C 0.722 -0.134 -3.791
O 0.203 -1.207 2.407
C 0.778 -1.012 -0.251
H 0.010 0.495 -4.316
H 0.724 -1.130 -4.244
C -0.499 1.070 2.255
O -1.081 1.229 3.556
H -0.035 -1.117 3.334
H 1.159 -2.034 -2.079

Structure: COC/C=C/[C@@H](O)[C@H]1CO1

22
C7H12O3
H -0.031 -1.942 1.309
H -0.518 -1.231 2.852
O -0.585 1.942 -2.284
H 2.228 -1.415 1.756
H -2.475 -0.372 1.795
C 0.756 1.483 -2.537
H 0.330 1.650 -0.383
O -1.003 -0.746 -2.350
C -1.607 -0.489 1.160
H 1.504 2.264 -2.526
O 0.678 -0.040 1.666
H 1.752 -0.699 3.312
C -0.351 -1.009 1.793
H -1.426 -0.009 -2.806
H 2.622 0.283 2.112
C -0.558 -0.232 -1.110
C 0.072 1.134 -1.298
H -2.619 0.248 -0.520
C -1.690 -0.146 -0.126
H 0.208 -0.913 -0.741
C 1.879 -0.499 2.244
H 0.835 0.740 -3.318

Structure: COC/C=C\[C@@H](O)[C@H]1CO1

19
C6H10O3
H -1.230 3.450 -1.048
C 1.827 -1.595 1.932
C -0.594 0.936 -1.267
C 0.073 -0.746 0.444
C 0.801 -1.985 0.890
H -1.309 0.682 -2.061
C 0.105 -0.297 -0.806
C -1.930 2.725 -0.622
H 0.663 -0.846 -1.554
O 2.994 -1.876 1.808
H -0.493 -0.213 1.198
O -1.260 1.561 -0.198
H -2.691 2.491 -1.372
H 0.138 1.626 -1.710
H 1.457 -1.033 2.803
H 0.083 -2.646 1.397
H 2.355 -2.727 0.076
O 1.419 -2.667 -0.161
H -2.408 3.160 0.250

Structure: COC/C=C/[C@@H](O)C=O